A relaxed molecule, calculated positions (Å). Atoms in the order of the SMILES, hydrogens last

CC(=O)CC/C=C\C(F)F

C1: at (-2.336, -0.644, 1.656)
C2: at (-1.412, -0.520, 0.474)
O3: at (-1.614, 0.273, -0.419)
C4: at (-0.219, -1.456, 0.449)
C5: at (0.868, -1.012, -0.523)
C6: at (1.646, 0.150, 0.016)
C7: at (1.657, 1.403, -0.438)
C8: at (0.872, 1.902, -1.601)
F9: at (0.356, 3.124, -1.296)
F10: at (1.698, 2.091, -2.673)
H11: at (-3.250, -0.089, 1.475)
H12: at (-2.560, -1.691, 1.859)
H13: at (-1.836, -0.243, 2.538)
H14: at (-0.608, -2.441, 0.170)
H15: at (0.173, -1.564, 1.463)
H16: at (1.558, -1.844, -0.681)
H17: at (0.416, -0.782, -1.485)
H18: at (2.263, -0.070, 0.881)
H19: at (2.274, 2.153, 0.040)
H20: at (0.052, 1.260, -1.905)

Angles: C1–C2–O3 122°, C1–C2–C4 116°, O3–C2–C4 122°, C2–C4–C5 113°, C4–C5–C6 112°, C5–C6–C7 128°, C6–C7–C8 125°, C7–C8–F9 109°, C7–C8–F10 110°, F9–C8–F10 106°